# Vibrations (calculated, gas phase, harmonic)

## C[C@@H](CC1CC1)[N+](=O)[O-], C6H11NO2

Frequencies (harmonic, cm-1): 56, 64, 105, 158, 228, 248, 277, 330, 367, 446, 539, 641, 737, 779, 817, 845, 872, 898, 928, 969, 993, 1052, 1071, 1085, 1106, 1138, 1153, 1203, 1210, 1230, 1274, 1312, 1350, 1381, 1402, 1424, 1438, 1474, 1481, 1498, 1510, 1521, 1613, 3037, 3053, 3086, 3115, 3135, 3145, 3146, 3151, 3155, 3232, 3246
Zero-point energy: 106.8 kcal/mol
Entropy at 298.15 K (vibrations below 60 cm^-1 counted as 60): 400.6 J/(mol K)
Rotational constants (GHz): 2.543, 1.227, 0.999

## C[C@@H](CC1CC1)c1ccccc1, C12H16

Frequencies (harmonic, cm-1): 33, 46, 72, 132, 166, 212, 238, 277, 300, 366, 410, 442, 472, 559, 563, 628, 712, 755, 776, 783, 812, 840, 858, 903, 919, 927, 944, 987, 1003, 1004, 1014, 1025, 1047, 1052, 1073, 1083, 1119, 1129, 1146, 1164, 1173, 1200, 1203, 1227, 1232, 1265, 1305, 1321, 1350, 1365, 1392, 1411, 1430, 1473, 1486, 1488, 1503, 1505, 1519, 1533, 1632, 1653, 3012, 3030, 3033, 3057, 3107, 3116, 3138, 3144, 3162, 3169, 3171, 3185, 3194, 3206, 3224, 3238
Zero-point energy: 155.6 kcal/mol
Entropy at 298.15 K (vibrations below 60 cm^-1 counted as 60): 442.7 J/(mol K)
Rotational constants (GHz): 1.474, 0.591, 0.515